Calculated conformers (isolated molecules, atoms numbered as in the SMILES, hydrogens last, from a machine-learned potential, ±0.4 kJ/mol)

C=C(C)[C@@H](Cl)CCSC

conformer,shape,energy above the lowest (kJ/mol)
1,C1-C2-C4-Cl5 117°; C2-C4-C6-C7 60°; C4-C6-C7-S8 62°; C6-C7-S8-C9 67°,0.00
2,C1-C2-C4-Cl5 115°; C2-C4-C6-C7 171°; C4-C6-C7-S8 -63°; C6-C7-S8-C9 -70°,0.47
3,C1-C2-C4-Cl5 119°; C2-C4-C6-C7 59°; C4-C6-C7-S8 65°; C6-C7-S8-C9 -178°,2.19
4,C1-C2-C4-Cl5 114°; C2-C4-C6-C7 61°; C4-C6-C7-S8 180°; C6-C7-S8-C9 -70°,2.92
5,C1-C2-C4-Cl5 114°; C2-C4-C6-C7 60°; C4-C6-C7-S8 178°; C6-C7-S8-C9 70°,2.96

CS(=O)(=O)/C(CC#N)=N/O

conformer,shape,energy above the lowest (kJ/mol)
1,C1-S2-C5-C6 -176°; S2-C5-C6-C7 112°; C5-N9-O10-H16 178°,0.00
2,C1-S2-C5-C6 93°; S2-C5-C6-C7 -78°; C5-N9-O10-H16 178°,1.62
3,C1-S2-C5-C6 -179°; S2-C5-C6-C7 -2°; C5-N9-O10-H16 -180°,11.07

CS(=O)(=O)/C(CC#N)=N\O

conformer,shape,energy above the lowest (kJ/mol)
1,C1-S2-C5-C6 114°; S2-C5-C6-C7 -75°; C5-N9-O10-H16 -178°,0.00
2,C1-S2-C5-C6 -127°; S2-C5-C6-C7 -71°; C5-N9-O10-H16 177°,7.68
3,C1-S2-C5-C6 -11°; S2-C5-C6-C7 71°; C5-N9-O10-H16 179°,19.84

CP(C)c1cnc(NOC#N)n1C(F)F

conformer,shape,energy above the lowest (kJ/mol)
1,C1-P2-C4-C5 -94°; N6-C7-N8-O9 -97°; C7-N8-O9-C10 -123°; C7-N12-C13-F14 134°,0.00
2,C1-P2-C4-C5 15°; N6-C7-N8-O9 -97°; C7-N8-O9-C10 -125°; C7-N12-C13-F14 -98°,1.27
3,C1-P2-C4-C5 143°; N6-C7-N8-O9 93°; C7-N8-O9-C10 115°; C7-N12-C13-F14 135°,5.05
4,C1-P2-C4-C5 113°; N6-C7-N8-O9 97°; C7-N8-O9-C10 124°; C7-N12-C13-F14 104°,5.16

CN(C=O)CC#N

conformer,shape,energy above the lowest (kJ/mol)
1,C1-N2-C3-O4 -178°; C1-N2-C5-C6 62°,0.00
2,C1-N2-C3-O4 4°; C1-N2-C5-C6 64°,4.96

C#C[C@@H](C)OO

conformer,shape,energy above the lowest (kJ/mol)
1,C2-C3-O5-O6 67°; C3-O5-O6-H12 -89°,0.00
2,C2-C3-O5-O6 -64°; C3-O5-O6-H12 91°,2.79
3,C2-C3-O5-O6 171°; C3-O5-O6-H12 -120°,7.56
4,C2-C3-O5-O6 168°; C3-O5-O6-H12 118°,8.51
5,C2-C3-O5-O6 -62°; C3-O5-O6-H12 -116°,10.05